## Bond dissociation enthalpies, computed (isolated molecules, 298.15 K, ±0.02 eV)

### CN(C)CO[SiH3]

bond,radicals formed,bond dissociation enthalpy (eV)
O-Si,CN(C)C[O] + [SiH3],4.870
C-H,[CH2]N(C)CO[SiH3] + [H],4.086
C-H,CN(C)[CH]O[SiH3] + [H],4.041
C-O,[CH2]N(C)C + [O][SiH3],4.026
Si-H,CN(C)CO[SiH2] + [H],4.021
C-N,C[N]C + [CH2]O[SiH3],3.559
C-N,[CH3] + C[N]CO[SiH3],3.460

### Nc1oc(C(=O)O)cc1CO

bond,radicals formed,bond dissociation enthalpy (eV)
C-H,Nc1oc(C(=O)O)[c]c1CO + [H],5.214
C-C,Nc1o[c]cc1CO + O=[C]O,5.033
C-N,[NH2] + O=C(O)c1cc(CO)[c]o1,4.998
O-H,Nc1oc(C([O])=O)cc1CO + [H],4.766
C-C,Nc1[c]cc(C(=O)O)o1 + [CH2]O,4.725
C-O,Nc1oc([C]=O)cc1CO + [OH],4.656
O-H,Nc1oc(C(=O)O)cc1C[O] + [H],4.562
C-H,Nc1oc(C(=O)O)cc1[CH]O + [H],3.707
C-O,[CH2]c1cc(C(=O)O)oc1N + [OH],3.611
N-H,[NH]c1oc(C(=O)O)cc1CO + [H],3.511

### Brc1ccc(Cc2ccccc2)nn1

bond,radicals formed,bond dissociation enthalpy (eV)
C-H,Brc1ccc(Cc2cc[c]cc2)nn1 + [H],4.902
C-H,Brc1ccc(Cc2c[c]ccc2)nn1 + [H],4.887
C-H,Brc1ccc(Cc2[c]cccc2)nn1 + [H],4.880
C-H,Brc1[c]cc(Cc2ccccc2)nn1 + [H],4.878
C-H,Brc1c[c]c(Cc2ccccc2)nn1 + [H],4.839
C-C,[CH2]c1ccc(Br)nn1 + [c]1ccccc1,4.035
C-C,Brc1cc[c]nn1 + [CH2]c1ccccc1,3.917
C-H,Brc1ccc([CH]c2ccccc2)nn1 + [H],3.585
C-Br,[Br] + [c]1ccc(Cc2ccccc2)nn1,3.367

### O=[N+]([O-])c1ccc(-c2ccnc(O)c2)cc1

bond,radicals formed,bond dissociation enthalpy (eV)
C-C,O=[N+]([O-])c1cc[c]cc1 + Oc1c[c]ccn1,5.130
C-H,O=[N+]([O-])c1[c]cc(-c2ccnc(O)c2)cc1 + [H],5.015
C-O,O=[N+]([O-])c1ccc(-c2c[c]ncc2)cc1 + [OH],5.006
C-H,O=[N+]([O-])c1ccc(-c2[c]c(O)ncc2)cc1 + [H],4.980
C-H,O=[N+]([O-])c1ccc(-c2[c]cnc(O)c2)cc1 + [H],4.975
C-H,O=[N+]([O-])c1c[c]c(-c2ccnc(O)c2)cc1 + [H],4.923
C-H,O=[N+]([O-])c1ccc(-c2c[c]nc(O)c2)cc1 + [H],4.722
O-H,[O]c1cc(-c2ccc([N+](=O)[O-])cc2)ccn1 + [H],4.254
C-N,O=[N+][O-] + Oc1cc(-c2cc[c]cc2)ccn1,3.183

### CC(=O)OCC(=O)NCc1ccccc1

bond,radicals formed,bond dissociation enthalpy (eV)
C-H,CC(=O)OCC(=O)NCc1cc[c]cc1 + [H],4.896
C-H,CC(=O)OCC(=O)NCc1c[c]ccc1 + [H],4.887
C-H,CC(=O)OCC(=O)NCc1[c]cccc1 + [H],4.881
N-H,CC(=O)OCC(=O)[N]Cc1ccccc1 + [H],4.670
C-N,CC(=O)OC[C]=O + [NH]Cc1ccccc1,4.285
C-H,[CH2]C(=O)OCC(=O)NCc1ccccc1 + [H],4.283
C-O,C[C]=O + [O]CC(=O)NCc1ccccc1,4.256
C-C,[CH2]NC(=O)COC(C)=O + [c]1ccccc1,4.174
C-C,[CH3] + O=[C]OCC(=O)NCc1ccccc1,4.125
C-H,CC(=O)O[CH]C(=O)NCc1ccccc1 + [H],4.036
C-C,[CH2]OC(C)=O + O=[C]NCc1ccccc1,3.764
C-N,CC(=O)OCC([NH])=O + [CH2]c1ccccc1,3.695
C-O,CC([O])=O + [CH2]C(=O)NCc1ccccc1,3.670
C-H,CC(=O)OCC(=O)N[CH]c1ccccc1 + [H],3.559

### NCCC#CCC(=O)O

bond,radicals formed,bond dissociation enthalpy (eV)
C-C,[CH2]CN + [C]#CCC(=O)O,5.567
C-C,[C]#CCCN + [CH2]C(=O)O,5.196
O-H,NCCC#CCC([O])=O + [H],4.788
C-O,NCCC#CC[C]=O + [OH],4.769
N-H,[NH]CCC#CCC(=O)O + [H],4.384
C-H,N[CH]CC#CCC(=O)O + [H],4.082
C-H,NC[CH]C#CCC(=O)O + [H],3.878
C-N,[NH2] + [CH2]CC#CCC(=O)O,3.866
C-H,NCCC#C[CH]C(=O)O + [H],3.689
C-C,[CH2]C#CCCN + O=[C]O,3.504
C-C,[CH2]N + [CH2]C#CCC(=O)O,3.216

### C=CNc1ncc2c[nH]c(B(O)O)c2n1

bond,radicals formed,bond dissociation enthalpy (eV)
B-O,C=CNc1ncc2c[nH]c([B]O)c2n1 + [OH],6.651
C-B,C=CNc1ncc2c[nH][c]c2n1 + O[B]O,5.972
O-H,C=CNc1ncc2c[nH]c(B([O])O)c2n1 + [H],5.255
C-H,C=CNc1ncc2[c][nH]c(B(O)O)c2n1 + [H],5.161
C-H,[CH]=CNc1ncc2c[nH]c(B(O)O)c2n1 + [H],4.941
C-H,C=[C]Nc1ncc2c[nH]c(B(O)O)c2n1 + [H],4.749
C-H,C=CNc1n[c]c2c[nH]c(B(O)O)c2n1 + [H],4.534
C-N,[CH]=C + [NH]c1ncc2c[nH]c(B(O)O)c2n1,4.222
C-N,C=C[NH] + OB(O)c1[nH]cc2cn[c]nc12,4.167
N-H,C=C[N]c1ncc2c[nH]c(B(O)O)c2n1 + [H],3.951
N-H,C=CNc1ncc2c(n1)=C(B(O)O)[N]C=2 + [H],3.928

### C=Cc1cccc(CCBr)c1

bond,radicals formed,bond dissociation enthalpy (eV)
C-C,[CH]=C + BrCCc1c[c]ccc1,5.026
C-H,C=Cc1cc[c]c(CCBr)c1 + [H],4.902
C-H,C=Cc1c[c]cc(CCBr)c1 + [H],4.886
C-H,C=Cc1[c]ccc(CCBr)c1 + [H],4.879
C-H,C=Cc1[c]c(CCBr)ccc1 + [H],4.867
C-H,[CH]=Cc1cccc(CCBr)c1 + [H],4.810
C-H,C=[C]c1cccc(CCBr)c1 + [H],4.478
C-C,C=Cc1c[c]ccc1 + [CH2]CBr,4.374
C-H,C=Cc1cccc(C[CH]Br)c1 + [H],4.302
C-H,C=Cc1cccc([CH]CBr)c1 + [H],3.764
C-C,[CH2]c1cccc(C=C)c1 + [CH2]Br,3.380
C-Br,[CH2]Cc1cccc(C=C)c1 + [Br],3.115